**Tautomers (calculated, gas phase, 298.15 K, machine-learned potential, ±1.6 kJ/mol)**

tautomer A: tautomer B; ΔH (A to B) (kJ/mol); ΔG (A to B) (kJ/mol); B at equilibrium (%)
C#CC1C=C(O)N(N)C1: C#CC1CC(=O)N(N)C1; -100; -103; >99
C=C(O)OCOCCl: CC(=O)OCOCCl; -111; -114; >99
CC(N)C1SN=NC1=S: CC(N)c1snnc1S; -70; -73; >99
CC(=CO)CC1CC1: CC(C=O)CC1CC1; -32; -31; >99